# Deprotonation enthalpies (calculated, gas phase, 298.15 K, ±0.02 eV)

## CS(=O)C1NC1CCO

| ion formed | atom | deprotonation enthalpy (eV) |
| --- | --- | --- |
| CS(=O)C1NC1CC[O-] | O | 15.620 |
| CS(=O)C1[N-]C1CCO | N | 15.622 |
| [CH2-]S(=O)C1NC1CCO | C | 15.782 |
| CS(=O)[C-]1NC1CCO | C | 15.896 |

## CSC1C=CC=CC1=O

| ion formed | atom | deprotonation enthalpy (eV) |
| --- | --- | --- |
| CS[c-]1ccccc1=O | C | 14.023 |

## COC(CC#N)=NCO

| ion formed | atom | deprotonation enthalpy (eV) |
| --- | --- | --- |
| COC([CH-]C#N)=NCO | C | 14.749 |
| COC(CC#N)=NC[O-] | O | 15.321 |

## NCC1CCC1N

| ion formed | atom | deprotonation enthalpy (eV) |
| --- | --- | --- |
| [NH-]C1CCC1CN | N | 16.756 |
| [NH-]CC1CCC1N | N | 16.870 |

## CS(=O)(=O)CC=NCN

| ion formed | atom | deprotonation enthalpy (eV) |
| --- | --- | --- |
| CS(=O)(=O)[CH-]C=NCN | C | 14.831 |
| [CH2-]S(=O)(=O)CC=NCN | C | 15.620 |
| CS(=O)(=O)CC=NC[NH-] | N | 16.256 |

## CSc1cccnc1N

| ion formed | atom | deprotonation enthalpy (eV) |
| --- | --- | --- |
| CSc1cccnc1[NH-] | N | 15.539 |

## O=CCN=CC(=O)O

| ion formed | atom | deprotonation enthalpy (eV) |
| --- | --- | --- |
| O=C[CH-]N=CC(=O)O | C | 14.189 |
| O=CCN=CC(=O)[O-] | O | 14.370 |

## OCCC1=NCCO1

| ion formed | atom | deprotonation enthalpy (eV) |
| --- | --- | --- |
| [O-]CCC1=NCCO1 | O | 16.307 |

## CC(C)(C)C=CCC=O

| ion formed | atom | deprotonation enthalpy (eV) |
| --- | --- | --- |
| CC(C)(C)C=C[CH-]C=O | C | 15.188 |